**Electron affinities of radicals, computed (isolated molecules, 298.15 K, machine-learned potential, ±2 kJ/mol)**

radical: anion, electron affinity (kJ/mol)
CC(=O)c1cccc2ccc(C[NH])cc12: CC(=O)c1cccc2ccc(C[NH-])cc12, 129
[CH2]C(=O)c1cccc2ccc(N)cc12: [CH2-]C(=O)c1cccc2ccc(N)cc12, 205
[CH2]C(=O)c1cccc2ccc(N(C)C)cc12: [CH2-]C(=O)c1cccc2ccc(N(C)C)cc12, 208
CC(=O)c1cccc2ccc([NH])cc12: CC(=O)c1cccc2ccc([NH-])cc12, 209
[CH2]C(=O)c1cccc2ccc(O)cc12: [CH2-]C(=O)c1cccc2ccc(O)cc12, 216
[CH2]C(=O)c1cccc2ccc(CN)cc12: [CH2-]C(=O)c1cccc2ccc(CN)cc12, 216
[CH2]C(=O)c1cccc2ccc(S)cc12: [CH2-]C(=O)c1cccc2ccc(S)cc12, 222
[CH2]C(=O)c1cccc2ccc(CO)cc12: [CH2-]C(=O)c1cccc2ccc(CO)cc12, 223
CC(=O)c1cccc2ccc(C[O])cc12: CC(=O)c1cccc2ccc(C[O-])cc12, 235
[CH2]C(=O)c1cccc2ccc([N+](=O)[O-])cc12: [CH2-]C(=O)c1cccc2ccc([N+](=O)[O-])cc12, 244
CC(=O)c1cccc2ccc([O])cc12: CC(=O)c1cccc2ccc([O-])cc12, 261
CC(=O)c1cccc2ccc([S])cc12: CC(=O)c1cccc2ccc([S-])cc12, 262